## Conformers, calculated (gas phase, atoms numbered as in the SMILES, hydrogens last, machine-learned potential, ±0.1 kcal/mol)

### CN1C[C@H](S(=O)(=O)Nc2nc(F)c[nH]2)N[C@@H]1C(=O)Oc1nnno1

| conformer | shape | energy above the lowest (kcal/mol) |
| --- | --- | --- |
| 1 | C3-C4-S5-O6 86°; C4-S5-N8-C9 -58°; S5-N8-C9-N10 95°; N15-C16-C17-O18 151°; C16-C17-O19-C20 -169° | 0.00 |
| 2 | C3-C4-S5-O6 -45°; C4-S5-N8-C9 65°; S5-N8-C9-N10 -133°; N15-C16-C17-O18 -45°; C16-C17-O19-C20 177°; hydrogen bond N14-H···O6 2.18 Å | 0.32 |
| 3 | C3-C4-S5-O6 61°; C4-S5-N8-C9 -105°; S5-N8-C9-N10 -97°; N15-C16-C17-O18 -29°; C16-C17-O19-C20 174°; hydrogen bond N14-H···O18 2.04 Å | 2.71 |
| 4 | C3-C4-S5-O6 61°; C4-S5-N8-C9 65°; S5-N8-C9-N10 -131°; N15-C16-C17-O18 -18°; C16-C17-O19-C20 173°; hydrogen bond N14-H···O7 2.29 Å | 3.14 |
| 5 | C3-C4-S5-O6 163°; C4-S5-N8-C9 61°; S5-N8-C9-N10 -123°; N15-C16-C17-O18 148°; C16-C17-O19-C20 -175° | 5.23 |

### CN1C[C@H](SP(C)C)C[C@]1(CO)NC(=O)c1nsc(Cl)n1

| conformer | shape | energy above the lowest (kcal/mol) |
| --- | --- | --- |
| 1 | C3-C4-S5-P6 61°; C4-S5-P6-C7 147°; C9-C10-C11-O12 -41°; C10-C11-O12-H38 -63°; C9-C10-N13-C14 79°; hydrogen bond O12-H···O15 1.80 Å | 0.00 |
| 2 | C3-C4-S5-P6 164°; C4-S5-P6-C7 108°; C9-C10-C11-O12 61°; C10-C11-O12-H38 44°; C9-C10-N13-C14 -56°; hydrogen bond O12-H···N2 2.19 Å | 0.06 |
| 3 | C3-C4-S5-P6 74°; C4-S5-P6-C7 145°; C9-C10-C11-O12 59°; C10-C11-O12-H38 43°; C9-C10-N13-C14 58°; hydrogen bond O12-H···N2 2.25 Å | 1.66 |
| 4 | C3-C4-S5-P6 68°; C4-S5-P6-C7 111°; C9-C10-C11-O12 -41°; C10-C11-O12-H38 -68°; C9-C10-N13-C14 88°; hydrogen bond O12-H···O15 1.85 Å | 1.72 |
| 5 | C3-C4-S5-P6 73°; C4-S5-P6-C7 -111°; C9-C10-C11-O12 -47°; C10-C11-O12-H38 -41°; C9-C10-N13-C14 57°; hydrogen bond O12-H···O15 1.82 Å | 4.39 |

### CN1C[C@H]2[C@H](/N=N/[C@H]3CCCO3)NCC[C@]2(S(C)(=O)=O)N1

| conformer | shape | energy above the lowest (kcal/mol) |
| --- | --- | --- |
| 1 | C4-C5-N6-N7 -97°; N6-N7-C8-C9 114°; C15-C16-S17-C18 -112°; C3 on C4 equatorial; N6 on C5 equatorial; S17 on C16 axial; N21 on C16 equatorial | 0.00 |
| 2 | C4-C5-N6-N7 108°; N6-N7-C8-C9 -104°; C15-C16-S17-C18 178°; C3 on C4 equatorial; N6 on C5 equatorial; S17 on C16 axial; N21 on C16 equatorial | 0.24 |
| 3 | C4-C5-N6-N7 118°; N6-N7-C8-C9 106°; C15-C16-S17-C18 -111°; C3 on C4 equatorial; N6 on C5 equatorial; S17 on C16 axial; N21 on C16 equatorial | 0.84 |
| 4 | C4-C5-N6-N7 -127°; N6-N7-C8-C9 111°; C15-C16-S17-C18 -93° | 0.98 |
| 5 | C4-C5-N6-N7 111°; N6-N7-C8-C9 113°; C15-C16-S17-C18 11°; hydrogen bond N21-H···O20 2.03 Å | 2.59 |

### CN1C[C@H]2[C@@H](/N=N/[C@H]3CCCO3)NCC[C@]2(S(C)(=O)=O)N1

| conformer | shape | energy above the lowest (kcal/mol) |
| --- | --- | --- |
| 1 | C4-C5-N6-N7 149°; N6-N7-C8-C9 123°; C15-C16-S17-C18 165°; C3 on C4 equatorial; N6 on C5 axial; S17 on C16 axial; N21 on C16 equatorial; hydrogen bond N21-H···O20 2.20 Å | 0.00 |
| 2 | C4-C5-N6-N7 141°; N6-N7-C8-C9 -119°; C15-C16-S17-C18 164°; C3 on C4 equatorial; N6 on C5 axial; S17 on C16 axial; N21 on C16 equatorial; hydrogen bond N21-H···O19 2.17 Å | 0.72 |
| 3 | C4-C5-N6-N7 -105°; N6-N7-C8-C9 -114°; C15-C16-S17-C18 34°; C3 on C4 equatorial; N6 on C5 axial; S17 on C16 axial; N21 on C16 equatorial; hydrogen bond N21-H···O20 2.11 Å | 1.99 |
| 4 | C4-C5-N6-N7 -98°; N6-N7-C8-C9 137°; C15-C16-S17-C18 166°; C3 on C4 equatorial; N6 on C5 axial; S17 on C16 axial; N21 on C16 equatorial; hydrogen bond N21-H···O20 2.16 Å | 2.28 |
| 5 | C4-C5-N6-N7 -99°; N6-N7-C8-C9 126°; C15-C16-S17-C18 162°; C3 on C4 equatorial; N6 on C5 axial; S17 on C16 axial; N21 on C16 equatorial; hydrogen bond N21-H···O19 2.13 Å | 2.49 |